Calculated conformers (isolated molecules, atoms numbered as in the SMILES, hydrogens last, machine-learned potential, ±0.1 kcal/mol)

C[S@@](=O)C(=C=O)CC(=O)O

{"conformer": "1", "shape": "C1-S2-C4-C5 122°; S2-C4-C7-C8 99°; C4-C7-C8-O9 0°; C7-C8-O10-H16 -180°", "delta_e_kcal_per_mol": 0.00}
{"conformer": "2", "shape": "C1-S2-C4-C5 94°; S2-C4-C7-C8 69°; C4-C7-C8-O9 106°; C7-C8-O10-H16 4°; hydrogen bond O10-H···O3 1.78 Å", "delta_e_kcal_per_mol": 1.04}
{"conformer": "3", "shape": "C1-S2-C4-C5 -56°; S2-C4-C7-C8 -69°; C4-C7-C8-O9 2°; C7-C8-O10-H16 -179°", "delta_e_kcal_per_mol": 1.26}
{"conformer": "4", "shape": "C1-S2-C4-C5 -31°; S2-C4-C7-C8 -76°; C4-C7-C8-O9 -5°; C7-C8-O10-H16 -180°", "delta_e_kcal_per_mol": 1.30}

C=CC[C@@H]1C(=O)NC(=O)[C@@H]1C=O

{"conformer": "1", "shape": "C1-C2-C3-C4 115°; C2-C3-C4-C5 59°; C8-C10-C11-O12 -171°", "delta_e_kcal_per_mol": 0.00}
{"conformer": "2", "shape": "C1-C2-C3-C4 -100°; C2-C3-C4-C5 62°; C8-C10-C11-O12 -165°", "delta_e_kcal_per_mol": 0.88}
{"conformer": "3", "shape": "C1-C2-C3-C4 -117°; C2-C3-C4-C5 180°; C8-C10-C11-O12 -74°", "delta_e_kcal_per_mol": 0.89}
{"conformer": "4", "shape": "C1-C2-C3-C4 6°; C2-C3-C4-C5 -176°; C8-C10-C11-O12 -61°", "delta_e_kcal_per_mol": 1.65}
{"conformer": "5", "shape": "C1-C2-C3-C4 -121°; C2-C3-C4-C5 -66°; C8-C10-C11-O12 -163°", "delta_e_kcal_per_mol": 2.55}